Electron affinities of radicals (computed, isolated molecules, 298.15 K, ±0.5 kcal/mol)

radical	anion	electron affinity (kcal/mol)
CCc1nnc(C[O])o1	CCc1nnc(C[O-])o1	57.1
CCc1nnc(C[O])s1	CCc1nnc(C[O-])s1	61.2
CCC1=NN=C[N]1	CCc1nnc[n-]1	74.6
CCc1nncc(C(=O)[N]c2cnncn2)c1OC	CCc1nncc(C(=O)[N-]c2cnncn2)c1OC	100.6
CCc1nncc([N]C(=O)c2ccncc2)c1Br	CCc1nncc([N-]C(=O)c2ccncc2)c1Br	91.6